Bond dissociation enthalpy by substituent (computed, isolated molecules, 298.15 K, machine-learned potential, ±0.02 eV)

| substituent | molecule | product | bond dissociation enthalpy (eV) |
| --- | --- | --- | --- |
| isopropyl | CC(=O)c1cccc(C(C)C)c1 | CC(=O)c1[c]ccc(C(C)C)c1 + [H] | 4.860 |
| carboxy | CC(=O)c1cccc(C(=O)O)c1 | CC(=O)c1[c]ccc(C(=O)O)c1 + [H] | 4.882 |
| acetoxy | CC(=O)Oc1cccc(C(C)=O)c1 | CC(=O)Oc1cc[c]c(C(C)=O)c1 + [H] | 4.882 |
| methylthio | CSc1cccc(C(C)=O)c1 | CSc1cc[c]c(C(C)=O)c1 + [H] | 4.882 |
| bromo | CC(=O)c1cccc(Br)c1 | CC(=O)c1[c]ccc(Br)c1 + [H] | 4.884 |
| cyano | CC(=O)c1cccc(C#N)c1 | CC(=O)c1[c]ccc(C#N)c1 + [H] | 4.885 |
| fluoro | CC(=O)c1cccc(F)c1 | CC(=O)c1[c]ccc(F)c1 + [H] | 4.896 |
| dimethylamino | CC(=O)c1cccc(N(C)C)c1 | CC(=O)c1[c]ccc(N(C)C)c1 + [H] | 4.898 |